Computed isomers of C8H14OS (isolated molecules, 298.15 K, ±0.8 kJ/mol)

| isomer | relative enthalpy (kJ/mol) |
| --- | --- |
| C1CO[C@H]2CCC[C@H]2SC1 | 0.0 |
| C1CO[C@H]2CCC[C@@H]2SC1 | 3.7 |